**Computed conformers (gas phase, atoms numbered as in the SMILES, hydrogens last, ±0.4 kJ/mol)**

**CO/C(Cc1ccncc1)=N\O**

| conformer | shape | relative energy (kJ/mol) |
| --- | --- | --- |
| 1 | C1-O2-C3-C4 141°; O2-C3-C4-C5 -69°; C3-C4-C5-C6 -86°; C3-N11-O12-H22 -179° | 0.0 |
| 2 | C1-O2-C3-C4 -143°; O2-C3-C4-C5 67°; C3-C4-C5-C6 67°; C3-N11-O12-H22 178° | 0.2 |
| 3 | C1-O2-C3-C4 18°; O2-C3-C4-C5 67°; C3-C4-C5-C6 -146°; C3-N11-O12-H22 179° | 2.2 |
| 4 | C1-O2-C3-C4 21°; O2-C3-C4-C5 64°; C3-C4-C5-C6 34°; C3-N11-O12-H22 0° | 3.5 |
| 5 | C1-O2-C3-C4 148°; O2-C3-C4-C5 172°; C3-C4-C5-C6 98°; C3-N11-O12-H22 -179° | 6.8 |

**COC/C(=N/O)c1ccc(C#N)cc1**

| conformer | shape | relative energy (kJ/mol) |
| --- | --- | --- |
| 1 | C1-O2-C3-C4 -71°; O2-C3-C4-N5 105°; C4-N5-O6-H20 177°; C3-C4-C7-C8 36° | 0.0 |
| 2 | C1-O2-C3-C4 67°; O2-C3-C4-N5 -134°; C4-N5-O6-H20 176°; C3-C4-C7-C8 33° | 1.4 |
| 3 | C1-O2-C3-C4 -66°; O2-C3-C4-N5 131°; C4-N5-O6-H20 -177°; C3-C4-C7-C8 141° | 1.4 |
| 4 | C1-O2-C3-C4 178°; O2-C3-C4-N5 110°; C4-N5-O6-H20 177°; C3-C4-C7-C8 -129° | 3.1 |

**COC/C(=N\O)c1ccc(N)cc1**

| conformer | shape | relative energy (kJ/mol) |
| --- | --- | --- |
| 1 | C1-O2-C3-C4 -69°; O2-C3-C4-N5 106°; C4-N5-O6-H19 180°; C3-C4-C7-C8 -162°; C9-C10-N11-H22 -27° | 0.0 |
| 2 | C1-O2-C3-C4 69°; O2-C3-C4-N5 -106°; C4-N5-O6-H19 180°; C3-C4-C7-C8 -14°; C9-C10-N11-H22 26° | 0.1 |
| 3 | C1-O2-C3-C4 -66°; O2-C3-C4-N5 139°; C4-N5-O6-H19 -180°; C3-C4-C7-C8 158°; C9-C10-N11-H22 27° | 1.2 |
| 4 | C1-O2-C3-C4 -178°; O2-C3-C4-N5 101°; C4-N5-O6-H19 -179°; C3-C4-C7-C8 19°; C9-C10-N11-H22 25° | 5.2 |
| 5 | C1-O2-C3-C4 -177°; O2-C3-C4-N5 152°; C4-N5-O6-H19 -179°; C3-C4-C7-C8 152°; C9-C10-N11-H22 157° | 7.1 |